Computed enthalpies of isomers (gas phase, 298.15 K)

C6H9NO (±0.18 kcal/mol):

isomer            ΔH relative to the lowest isomer listed (kcal/mol)
C/N=C\C=C/C(C)=O  7.1
C/N=C\C=C\C(C)=O  3.6
C/N=C/C=C\C(C)=O  1.5
C/N=C/C=C/C(C)=O  0.0

C12H20OS (±0.2 kcal/mol):

isomer                                   ΔH relative to the lowest isomer listed (kcal/mol)
C1CSC[C@@H]2C[C@H]3CCOC[C@@H]3[C@@H]2C1  1.9
C1CSC[C@@H]2C[C@@H]3CCOC[C@H]3[C@H]2C1   1.8
C1CSC[C@@H]2C[C@H]3CCOC[C@H]3[C@@H]2C1   0.4
C1CSC[C@@H]2C[C@@H]3CCOC[C@@H]3[C@H]2C1  0.0

C6H11ClO (±0.4 kcal/mol):

isomer                   ΔH relative to the lowest isomer listed (kcal/mol)
CO[C@@H](Cl)CC1CC1       27.5
C=CCC[C@@H](Cl)OC        21.4
O[C@@H](CCl)CC1CC1       20.0
ClCOC1CCCC1              8.0
CC(C)C/C(O)=C/Cl         6.0
O=CCCCCCCl               4.9
CC[C@@H]1CO[C@@H](Cl)C1  2.9
OC[C@@H]1CCC[C@@H]1Cl    0.0

C11H22N2O2 (±0.7 kcal/mol):

isomer                                   ΔH relative to the lowest isomer listed (kcal/mol)
CCCO[C@@H]1N[C@H]2CC[C@@]2(C)C[C@@H]1NO  69.7
COC(=O)[C@@H]1CCCCC[C@@H](N(C)C)N1       27.0
CO[C@@H]1CC[C@@H](C(N)=O)CC[C@@H]1N(C)C  24.4
CCO[C@@H]1CCCC[C@@H](NC(C)=O)CN1         13.9
CN(C)C[C@@H]1C[C@@](C)(C(N)=O)CC[C@H]1O  0.0

C13H14N2O5 (±0.9 kcal/mol):

isomer                                              ΔH relative to the lowest isomer listed (kcal/mol)
COC(=O)c1cc2c(C)c([C@@H](CO)[N+](=O)[O-])ccc2[nH]1  0.5
COC(=O)c1cc(C)c(Oc2cnno2)c(CCO)c1                   0.0

C10H11ClO2 (±0.6 kcal/mol):

isomer                        ΔH relative to the lowest isomer listed (kcal/mol)
O=C[C@@H](CO)Cc1ccc(Cl)cc1    27.7
O=CC[C@@H](O)Cc1ccc(Cl)cc1    23.3
Cc1ccc(C[C@@H](Cl)C(=O)O)cc1  2.6
Cc1ccc([C@@H](Cl)CC(=O)O)cc1  0.0